## Computed tautomeric equilibria (gas phase, 298.15 K, from a machine-learned potential, ±0.4 kcal/mol)

| tautomer A | tautomer B | ΔH (A to B) (kcal/mol) | ΔG (A to B) (kcal/mol) |
| --- | --- | --- | --- |
| C=CC(C#N)SC=CS | C=CC(C#N)SCC=S | 2.6 | 2.4 |
| NCNC(=O)C(N)Cl | NCN=C(O)C(N)Cl | 12.0 | 12.7 |
| NCNC(=O)C(N)Cl | N=C(Cl)C(O)NCN | 22.0 | 22.8 |
| NCNC(=O)C(N)Cl | NCNC(O)=C(N)Cl | 25.8 | 26.3 |
| CC1C(=O)NC(=O)C1S | CC1=C(O)N=C(O)C1S | 31.7 | 31.3 |
| CC1C(=O)NC(=O)C1S | CC1C(O)=NC(O)=C1S | 30.1 | 30.0 |
| CC1C(=O)NC(=O)C1S | CC1C(O)=NC(=O)C1S | 16.1 | 16.3 |
| CC1C(=O)NC(=O)C1S | CC1=C(O)NC(O)C1=S | 30.1 | 29.7 |
| Cc1cnnc(S)n1 | C=C1C=NNC(=S)N1 | -1.2 | -0.4 |
| Cc1cnnc(S)n1 | C=C1C=NN=C(S)N1 | 15.4 | 15.7 |
| Cc1cnnc(S)n1 | Cc1cn[nH]c(=S)n1 | 0.0 | 0.3 |
| Cc1cnnc(S)n1 | Cc1cnnc(=S)[nH]1 | 10.7 | 11.0 |